Geometry and vibrations, computed (gas phase, Å, at the energy minimum)

CC(C)(CC(N)=O)c1cccc2cc(NN)ccc12, C15H19N3O:

Harmonic vibrations (cm^-1): 25, 41, 61, 94, 118, 139, 152, 176, 190, 207, 222, 257, 277, 310, 335, 360, 372, 377, 404, 419, 437, 440, 454, 468, 503, 529, 539, 545, 570, 584, 621, 632, 665, 690, 742, 749, 772, 806, 821, 836, 867, 880, 888, 921, 926, 934, 961, 974, 990, 992, 1002, 1023, 1039, 1095, 1097, 1152, 1167, 1172, 1183, 1188, 1210, 1226, 1245, 1278, 1297, 1305, 1325, 1331, 1366, 1393, 1401, 1406, 1412, 1429, 1459, 1486, 1494, 1502, 1503, 1514, 1516, 1524, 1562, 1629, 1635, 1649, 1677, 1695, 1760, 3038, 3042, 3075, 3106, 3113, 3133, 3140, 3149, 3171, 3175, 3186, 3196, 3236, 3257, 3443, 3557, 3576, 3602, 3707
Zero-point energy: 846 kJ/mol
Entropy at 298.15 K (vibrations below 60 cm^-1 counted as 60): 555.5 J/(mol K)
Rotational constants (GHz): 0.676, 0.238, 0.224

38
C15H19N3O
C 2.4035 -1.5515 0.5661
H -1.8279 -1.3937 4.8873
C -1.4309 0.2223 0.3502
H 3.3837 -2.0035 0.6254
C 1.1774 2.2324 -1.8032
H -0.8957 1.7094 -1.7087
H 0.0561 -0.9100 3.7243
C -0.0168 1.4321 -2.2849
H 0.9039 -0.0891 -4.2776
C 1.2829 -0.4156 -3.3095
C 1.9116 -1.1364 -0.6876
H -0.1928 1.7172 -3.3216
H -1.3383 -0.5019 -3.6790
H 2.2199 0.1077 -3.1346
H 2.5482 -1.2803 -1.5447
H 1.4692 -1.4877 -3.3688
O 2.1089 2.5207 -2.5320
H 1.9767 3.0072 -0.1178
H -3.3757 0.2811 3.7231
N -2.3850 0.2516 3.8953
H -3.1204 0.8663 1.4641
H -1.8901 -0.7003 -2.0170
C -1.0454 -0.8405 -2.6843
C -0.1343 -0.3717 0.3354
C 0.2273 -0.1011 -2.2431
H -1.3472 0.0209 5.5582
H 0.4909 2.1814 0.1340
H -0.8433 -1.9105 -2.7368
C 0.6713 -0.5542 -0.8445
N -2.1155 -0.4405 5.0902
C 1.6533 -1.3757 1.6928
H 2.0209 -1.6840 2.6627
H -1.8929 0.5450 -0.5657
C 0.3729 -0.7798 1.6032
C -1.6255 -0.0081 2.7572
C -2.1429 0.4018 1.5037
C -0.3841 -0.5937 2.7886
N 1.1261 2.6327 -0.5006

CC(C)(CC(N)=O)c1ccccc1Br, C11H14BrNO:

Harmonic vibrations (cm^-1): 42, 51, 86, 109, 163, 166, 199, 221, 245, 292, 304, 334, 355, 364, 378, 397, 458, 464, 476, 532, 556, 574, 604, 655, 716, 738, 760, 773, 879, 881, 889, 944, 962, 968, 990, 1002, 1035, 1039, 1070, 1090, 1135, 1145, 1171, 1187, 1214, 1230, 1284, 1305, 1306, 1323, 1397, 1405, 1425, 1464, 1488, 1496, 1502, 1508, 1516, 1528, 1608, 1632, 1637, 1758, 3037, 3041, 3071, 3106, 3112, 3135, 3143, 3153, 3191, 3203, 3214, 3238, 3585, 3721
Zero-point energy: 606 kJ/mol
Entropy at 298.15 K (vibrations below 60 cm^-1 counted as 60): 491.5 J/(mol K)
Rotational constants (GHz): 0.610, 0.491, 0.399

28
C11H14BrNO
N -1.3870 -2.3251 -1.0158
C 1.9985 -0.2199 1.3773
H -2.2863 -2.3023 -1.4622
H 0.9178 0.9801 -3.5230
H 0.0414 -0.3624 3.1276
H 2.1929 -0.8308 2.2599
H -1.1482 1.8606 0.8393
C -0.2418 0.2504 2.2721
H 2.2883 0.8061 1.6048
H -1.6625 3.3144 -1.0324
C -1.3187 -1.8886 0.2707
C 0.4626 1.1903 -2.5667
H -1.3211 0.1808 2.1612
H 0.0434 1.2787 2.4939
C -0.4013 2.2643 -2.4165
C 0.5022 -0.2754 1.0402
H 0.7975 -2.2653 0.1931
Br 1.9171 -1.0795 -1.9295
C 0.0824 -1.7528 0.8310
H -0.6195 2.9032 -3.2598
C -0.6751 1.6593 -0.1075
H -0.5636 -2.3559 -1.5892
O -2.3165 -1.6360 0.9222
C 0.2053 0.5721 -0.2051
C -0.9771 2.4918 -1.1767
H 2.6264 -0.5827 0.5694
C 0.7496 0.3662 -1.4832
H 0.0928 -2.2418 1.8053

CC(C)(CC(N)=O)c1ncc2c(n1)C[C@@H](CN)C2, C13H20N4O:

Harmonic vibrations (cm^-1): 23, 39, 47, 84, 96, 115, 152, 168, 176, 212, 231, 237, 250, 268, 283, 307, 320, 362, 377, 385, 400, 430, 449, 460, 496, 542, 563, 584, 616, 654, 668, 706, 763, 807, 822, 831, 862, 869, 894, 908, 926, 938, 948, 964, 964, 1005, 1029, 1034, 1042, 1105, 1106, 1115, 1142, 1156, 1167, 1174, 1192, 1211, 1243, 1246, 1259, 1269, 1284, 1310, 1316, 1336, 1353, 1356, 1383, 1394, 1396, 1407, 1432, 1435, 1468, 1476, 1477, 1485, 1489, 1498, 1505, 1518, 1524, 1603, 1620, 1649, 1662, 1756, 2983, 3015, 3026, 3032, 3034, 3042, 3059, 3069, 3108, 3113, 3118, 3118, 3126, 3131, 3140, 3163, 3503, 3545, 3590, 3707
Zero-point energy: 858 kJ/mol
Entropy at 298.15 K (vibrations below 60 cm^-1 counted as 60): 560.9 J/(mol K)
Rotational constants (GHz): 1.084, 0.191, 0.176

38
C13H20N4O
H 5.2493 2.2911 -1.5890
H -3.6508 0.3276 2.4332
H -1.8361 -2.8117 1.4971
H -3.2427 -1.9536 -0.5156
C 4.6510 0.8851 -0.2325
C -2.0532 -1.8883 2.0363
C 0.0400 -0.5470 -1.7295
H 4.8810 -0.1675 -0.0523
H 2.6253 0.6816 -2.5167
C 1.0513 0.1371 0.2786
C -3.5757 -1.2037 0.2010
C -4.3199 -0.0876 -0.5086
C -1.1200 -0.4878 0.2501
H -2.8767 -0.0371 -1.9487
H 0.0157 -0.7544 -2.7929
C 1.1757 -0.1069 -1.0899
N -1.1116 -0.7345 -1.0608
C -2.3817 -0.7486 1.0611
C -2.7399 0.5058 1.8627
H 6.3313 1.1020 -1.3822
H -4.1927 1.1006 -2.1482
C 2.5745 0.1759 -1.5556
H 3.1419 -0.7540 -1.6526
H 4.9679 1.4402 0.6587
C 2.3550 0.6136 0.8494
H 2.2222 1.4141 1.5743
N -3.7915 0.2995 -1.6963
H 2.9207 2.0770 -0.6141
H -4.3058 -1.6568 0.8691
C 3.1521 1.0283 -0.4019
H 2.8448 -0.2194 1.3642
N 5.3413 1.2924 -1.4536
H -1.9295 0.7581 2.5425
H -1.1896 -1.6275 2.6448
N -0.0648 -0.0469 0.9620
O -5.3297 0.4118 -0.0427
H -2.9058 -2.0657 2.6916
H -2.9232 1.3572 1.2073

CC(C)(CC(O)(F)F)[C@@H]1[C@@H](N)[C@@H]1/N=N\c1nnns1, C9H14F2N6OS:

Harmonic vibrations (cm^-1): 9, 21, 29, 35, 76, 88, 113, 158, 177, 196, 229, 241, 250, 263, 290, 299, 310, 320, 325, 333, 352, 404, 426, 445, 480, 501, 516, 546, 565, 572, 619, 644, 661, 686, 723, 738, 802, 819, 832, 870, 909, 922, 926, 945, 961, 970, 1028, 1029, 1048, 1058, 1078, 1108, 1124, 1130, 1167, 1172, 1185, 1220, 1240, 1247, 1265, 1280, 1283, 1332, 1348, 1372, 1378, 1408, 1409, 1431, 1460, 1480, 1489, 1499, 1501, 1513, 1529, 1547, 1660, 3034, 3047, 3060, 3107, 3112, 3123, 3129, 3134, 3144, 3148, 3171, 3516, 3603, 3809
Zero-point energy: 656 kJ/mol
Entropy at 298.15 K (vibrations below 60 cm^-1 counted as 60): 585.6 J/(mol K)
Rotational constants (GHz): 0.832, 0.155, 0.150

33
C9H14F2N6OS
N 3.7619 -0.5735 -0.7789
C 0.0004 -1.9062 -0.8334
H -2.2815 0.6788 -1.1233
C -2.8516 -0.5739 1.4349
H 2.0934 1.0308 0.4034
H -0.6811 2.0914 -0.4106
C 3.5576 0.5587 -1.4051
H 0.3161 3.3976 1.4013
H 0.6053 -2.3507 -0.0421
N 0.1483 2.4181 1.5825
H -0.6205 -2.6871 -1.2741
H -0.9762 0.2065 -2.2153
C -1.6576 -0.1507 -1.4469
H -4.1604 -0.7742 2.7873
N 2.3949 0.8419 -2.1664
F -2.3007 0.5454 1.9986
S 4.9352 1.5521 -1.4095
C -1.8214 -1.4258 0.7338
H -1.2328 -1.8961 1.5225
H 0.6754 -1.5344 -1.6020
O -3.4618 -1.3098 2.3973
C 1.1894 0.9832 -0.1887
C 0.0271 0.2148 0.4446
C -0.8745 -0.7709 -0.2906
H -2.3115 -0.9044 -1.8868
N 5.0253 -0.6266 -0.2876
H 0.3367 -0.1380 1.4221
F -3.7880 -0.0859 0.5750
C -0.0401 1.6884 0.3656
H -0.6763 2.3419 2.1627
N 5.7631 0.3887 -0.5118
H -2.3841 -2.2185 0.2395
N 1.2899 0.9883 -1.5981

CC(C)(C[C@@H](O)c1ccccc1)c1ccnc(F)c1, C16H18FNO:

Harmonic vibrations (cm^-1): 20, 48, 56, 72, 82, 150, 183, 195, 217, 233, 252, 264, 284, 312, 318, 333, 338, 380, 401, 412, 450, 460, 493, 506, 558, 567, 577, 618, 627, 677, 712, 728, 752, 768, 793, 849, 859, 863, 888, 927, 932, 949, 958, 986, 990, 1002, 1007, 1013, 1016, 1024, 1047, 1062, 1064, 1101, 1120, 1144, 1163, 1176, 1192, 1195, 1228, 1233, 1267, 1285, 1292, 1317, 1325, 1340, 1344, 1356, 1393, 1400, 1422, 1422, 1445, 1484, 1490, 1494, 1498, 1510, 1520, 1524, 1531, 1607, 1634, 1652, 1655, 3017, 3030, 3036, 3039, 3085, 3109, 3113, 3116, 3117, 3166, 3178, 3180, 3189, 3197, 3209, 3217, 3222, 3828
Zero-point energy: 808 kJ/mol
Entropy at 298.15 K (vibrations below 60 cm^-1 counted as 60): 545.9 J/(mol K)
Rotational constants (GHz): 0.466, 0.419, 0.290

37
C16H18FNO
C 1.5858 0.9688 0.1671
C -0.8877 1.4776 0.3236
H 2.8531 1.4400 -1.5328
H 2.4944 -0.2084 1.6989
C 2.6390 0.5967 -0.8767
H -4.1099 -1.8526 -0.4036
C 0.0531 1.3684 -1.8524
C -1.2058 1.6506 -2.3584
F -3.1688 1.9262 0.4621
H 2.3313 -0.2443 -1.4972
C -2.0924 1.7418 -0.3075
C 2.0494 2.2529 0.8718
H -0.8602 1.4210 1.4010
H -3.3850 -1.6920 1.9571
H -0.9766 -1.5825 2.5076
H 2.1090 3.0776 0.1616
C -0.7526 -1.8201 -0.8585
N -2.2918 1.8326 -1.5976
C -2.6486 -1.7273 1.1665
C 0.2338 1.2620 -0.4705
C 1.5050 -0.1321 1.2420
O 1.4922 -2.3722 1.9024
C -0.3372 -1.6950 0.4636
H 0.8717 1.2244 -2.5402
C -2.1071 -1.8727 -1.1736
C -1.2965 -1.6640 1.4770
H 1.1304 -3.2471 1.7434
C -3.0574 -1.8203 -0.1613
H 3.5667 0.3236 -0.3732
H -0.0126 -1.8537 -1.6486
H 0.8199 0.1669 2.0381
H -2.4186 -1.9496 -2.2057
H -1.3602 1.7310 -3.4262
H 1.3580 2.5360 1.6650
C 1.1252 -1.5433 0.8001
H 3.0353 2.1027 1.3133
H 1.7154 -1.8238 -0.0781

CC(C)(C/C=C/[C@@]12CCCC[C@@H]1OCC2)Oc1onc(NN)c1F, C17H26FN3O3:

Harmonic vibrations (cm^-1): 15, 24, 38, 56, 71, 79, 93, 106, 117, 141, 167, 177, 185, 194, 200, 219, 241, 252, 262, 268, 287, 315, 329, 339, 341, 354, 366, 378, 417, 422, 446, 460, 466, 490, 566, 580, 615, 617, 659, 663, 680, 704, 708, 741, 753, 793, 806, 811, 839, 843, 865, 891, 901, 915, 924, 950, 955, 965, 974, 979, 998, 1007, 1008, 1021, 1030, 1057, 1066, 1086, 1090, 1110, 1123, 1124, 1159, 1168, 1182, 1203, 1211, 1218, 1220, 1246, 1247, 1258, 1274, 1300, 1307, 1317, 1322, 1326, 1345, 1350, 1359, 1364, 1372, 1381, 1383, 1390, 1393, 1403, 1412, 1417, 1426, 1461, 1477, 1480, 1486, 1492, 1493, 1497, 1500, 1504, 1505, 1520, 1539, 1566, 1592, 1705, 1714, 1759, 2972, 3023, 3026, 3032, 3038, 3038, 3040, 3046, 3051, 3054, 3069, 3075, 3078, 3084, 3093, 3101, 3107, 3110, 3123, 3135, 3137, 3147, 3165, 3456, 3553, 3598
Zero-point energy: 1120 kJ/mol
Entropy at 298.15 K (vibrations below 60 cm^-1 counted as 60): 668.8 J/(mol K)
Rotational constants (GHz): 0.298, 0.196, 0.145

50
C17H26FN3O3
O 2.0592 -1.4102 2.5896
N -4.6556 -0.7230 1.7915
N -3.4705 0.6457 -0.2735
H -0.1956 -3.1319 -0.1192
C 0.6723 -1.3448 0.7097
H 1.5973 3.3833 -2.9427
H 2.0017 0.2312 1.3388
O -2.5645 1.4079 -1.0633
C 0.0892 1.1305 -2.2710
H 1.7473 3.0531 -1.2076
F -1.4914 2.2960 2.1455
C 3.2512 -1.3179 0.5194
C -2.0822 1.8477 1.0364
H 0.5749 -2.5152 3.4636
H 1.8727 -2.6490 -1.4543
C -0.1962 2.6210 -2.0464
H 3.3094 -0.7570 -0.4166
H 0.8545 4.4713 -1.7605
N -3.8492 0.4138 2.0374
H 0.8068 -3.4182 1.2950
H 3.3037 -3.3726 1.1440
H -1.3191 4.2202 -2.9450
C 0.1481 -0.5769 -0.4663
C -1.7389 2.0826 -0.2523
C -0.2116 -1.1379 1.9512
H 0.6186 -0.8138 3.9478
C 2.0151 -0.8649 1.2719
H -3.2846 0.2949 2.8625
C 0.7329 0.4358 -1.1096
C 1.0847 3.4312 -1.9832
O -0.7932 2.8675 -0.7294
C 0.7293 -1.4970 3.1045
C 3.2302 -2.8099 0.2112
H -0.5082 -0.0908 2.0128
C 0.7396 -2.8440 0.3673
H -0.8332 -0.8986 -0.8133
C 1.9396 -3.1889 -0.5050
H -0.8345 0.6167 -2.5324
H -1.1110 -1.7550 1.9304
H 0.7419 1.0838 -3.1473
H 4.0985 -3.0717 -0.3946
H -5.5630 -0.3847 1.4991
H 1.7064 0.7920 -0.7935
C -1.1251 3.1630 -3.1185
H 1.9320 -4.2539 -0.7405
H 4.1294 -1.0537 1.1100
C -3.1635 0.9414 0.9715
H -4.2720 -1.2270 0.9967
H -2.0697 2.6249 -3.1271
H -0.6536 3.0529 -4.0950